# Electron affinities of radicals (calculated, gas phase, 298.15 K, machine-learned potential, ±0.5 kcal/mol)

radical: anion; electron affinity (kcal/mol)
CN1C[N]C2CSC2C1: CN1C[N-]C2CSC2C1; 33.0